Computed conformers (gas phase, atoms numbered as in the SMILES, hydrogens last, machine-learned potential, ±0.4 kJ/mol)

CCOC(=O)[C@@H]1CNSC1

conformer: shape | energy above the lowest (kJ/mol)
1: C1-C2-O3-C4 -180°; C2-O3-C4-O5 2°; O3-C4-C6-C7 -162° | 0.0
2: C1-C2-O3-C4 -81°; C2-O3-C4-O5 -2°; O3-C4-C6-C7 -77° | 5.1
3: C1-C2-O3-C4 82°; C2-O3-C4-O5 0°; O3-C4-C6-C7 -88° | 5.5
4: C1-C2-O3-C4 82°; C2-O3-C4-O5 1°; O3-C4-C6-C7 -7° | 7.6

CCOC(=O)[C@@H]1COCCC[C@H]1NN

1: C1-C2-O3-C4 -82°; C2-O3-C4-O5 -1°; O3-C4-C6-C7 -140°; C11-C12-N13-N14 72°; C12-N13-N14-H31 -150° | 0.0
2: C1-C2-O3-C4 -82°; C2-O3-C4-O5 -2°; O3-C4-C6-C7 30°; C11-C12-N13-N14 -76°; C12-N13-N14-H31 -92°; hydrogen bond N13-H···O5 2.19 Å | 1.1
3: C1-C2-O3-C4 -82°; C2-O3-C4-O5 0°; O3-C4-C6-C7 156°; C11-C12-N13-N14 -73°; C12-N13-N14-H31 157° | 1.4
4: C1-C2-O3-C4 82°; C2-O3-C4-O5 0°; O3-C4-C6-C7 101°; C11-C12-N13-N14 -177°; C12-N13-N14-H31 81° | 5.9
5: C1-C2-O3-C4 83°; C2-O3-C4-O5 1°; O3-C4-C6-C7 106°; C11-C12-N13-N14 -178°; C12-N13-N14-H31 80° | 6.0

CCOC(=O)[C@@H]1O[C@@H](C)C[C@@H]1/C=C\[C@@H]1CCC[C@H]2CCCC[C@@H]21

1: C1-C2-O3-C4 82°; C2-O3-C4-O5 4°; O3-C4-C6-O7 -146°; C10-C11-C12-C13 121°; C12-C13-C14-C15 -136°; C13 on C14 axial; C19 on C18 equatorial; C22 on C23 equatorial; C17 on C18 equatorial; C14 on C23 equatorial | 0.0
2: C1-C2-O3-C4 179°; C2-O3-C4-O5 -3°; O3-C4-C6-O7 30°; C10-C11-C12-C13 145°; C12-C13-C14-C15 -86°; C13 on C14 axial; C19 on C18 equatorial; C22 on C23 equatorial; C17 on C18 equatorial; C14 on C23 equatorial | 0.8
3: C1-C2-O3-C4 -179°; C2-O3-C4-O5 1°; O3-C4-C6-O7 43°; C10-C11-C12-C13 134°; C12-C13-C14-C15 -133°; C13 on C14 axial; C19 on C18 equatorial; C22 on C23 equatorial; C17 on C18 equatorial; C14 on C23 equatorial | 1.6
4: C1-C2-O3-C4 -86°; C2-O3-C4-O5 3°; O3-C4-C6-O7 -149°; C10-C11-C12-C13 123°; C12-C13-C14-C15 -127°; C13 on C14 axial; C19 on C18 equatorial; C22 on C23 equatorial; C17 on C18 equatorial; C14 on C23 equatorial | 2.5
5: C1-C2-O3-C4 -84°; C2-O3-C4-O5 1°; O3-C4-C6-O7 -140°; C10-C11-C12-C13 144°; C12-C13-C14-C15 -115° | 27.8